Computed geometry (gas phase, Å, at the energy minimum):

CCn1ccc(=O)cc1, C7H9NO

Rotational constants (GHz): 4.411, 1.019, 0.900

18
CCn1ccc(=O)cc1 C7H9NO
C 2.018 -0.775 -1.190
C 1.418 0.568 -0.810
N 0.163 0.429 -0.085
C 0.161 0.268 1.272
C -0.969 0.011 1.972
C -2.260 -0.124 1.309
O -3.306 -0.356 1.912
C -2.190 0.044 -0.136
C -1.017 0.301 -0.762
H 2.219 -1.370 -0.301
H 1.334 -1.334 -1.826
H 2.953 -0.633 -1.730
H 1.223 1.170 -1.697
H 2.103 1.134 -0.180
H 1.127 0.368 1.748
H -0.927 -0.093 3.045
H -3.101 -0.035 -0.709
H -0.948 0.425 -1.834

Nc1nc2ccc(C(=O)O)cc2[nH]1, C8H7N3O2

Rotational constants (GHz): 2.574, 0.435, 0.372

20
Nc1nc2ccc(C(=O)O)cc2[nH]1 C8H7N3O2
N -3.453 2.180 0.026
C -2.325 1.411 -0.133
N -2.138 0.547 -1.094
C -0.920 -0.042 -0.797
C -0.223 -1.035 -1.480
C 0.998 -1.446 -0.966
C 1.522 -0.880 0.207
C 2.823 -1.309 0.760
O 3.327 -0.866 1.765
O 3.426 -2.268 0.025
C 0.839 0.120 0.901
C -0.375 0.514 0.377
N -1.304 1.463 0.777
H -4.039 2.146 -0.792
H -3.289 3.122 0.341
H -0.630 -1.468 -2.382
H 1.563 -2.215 -1.470
H 4.255 -2.459 0.480
H 1.269 0.540 1.798
H -1.326 1.944 1.657

C#CC[C@@H](Nc1ccc(F)cc1)C(=O)O, C11H10FNO2

Rotational constants (GHz): 0.947, 0.349, 0.279

25
C#CC[C@@H](Nc1ccc(F)cc1)C(=O)O C11H10FNO2
C 2.605 -2.778 -0.875
C 2.711 -1.582 -0.764
C 2.776 -0.134 -0.591
C 1.375 0.491 -0.542
N 0.606 -0.094 0.541
C -0.805 -0.074 0.436
C -1.475 0.902 -0.300
C -2.867 0.919 -0.341
C -3.571 -0.041 0.356
F -4.915 -0.028 0.317
C -2.932 -1.021 1.096
C -1.546 -1.031 1.133
C 1.566 1.995 -0.335
O 1.904 2.727 -1.223
O 1.375 2.411 0.920
H 2.536 -3.831 -0.994
H 3.311 0.098 0.332
H 3.323 0.326 -1.412
H 0.891 0.355 -1.513
H 0.935 -1.025 0.757
H -0.933 1.661 -0.844
H -3.398 1.670 -0.906
H -3.514 -1.759 1.627
H -1.032 -1.789 1.709
H 1.071 1.631 1.417

Fc1cccc(CN[C@@H]2CCOCN[C@@H](Cl)C2)c1, C13H18ClFN2O

Rotational constants (GHz): 0.634, 0.174, 0.161

36
Fc1cccc(CN[C@@H]2CCOCN[C@@H](Cl)C2)c1 C13H18ClFN2O
F 3.554 2.824 -2.893
C 3.386 1.654 -2.251
C 4.471 1.070 -1.630
C 4.272 -0.139 -0.967
C 3.017 -0.730 -0.935
C 1.934 -0.125 -1.575
C 0.569 -0.755 -1.515
N 0.075 -0.730 -0.146
C -1.246 -1.327 0.039
C -2.404 -0.596 -0.659
C -2.760 0.778 -0.127
O -3.300 0.663 1.186
C -2.528 1.242 2.199
N -1.153 0.789 2.157
C -0.872 -0.566 2.471
Cl -1.374 -1.018 4.192
C -1.496 -1.593 1.538
C 2.124 1.083 -2.239
H 5.437 1.550 -1.669
H 5.107 -0.618 -0.474
H 2.864 -1.661 -0.408
H 0.630 -1.802 -1.825
H -0.086 -0.246 -2.233
H 0.063 0.224 0.198
H -1.192 -2.310 -0.437
H -3.297 -1.222 -0.583
H -2.179 -0.506 -1.724
H -3.530 1.226 -0.757
H -1.893 1.443 -0.126
H -2.498 2.332 2.106
H -3.030 0.968 3.129
H -0.557 1.415 2.678
H 0.205 -0.687 2.487
H -2.565 -1.660 1.729
H -1.051 -2.550 1.808
H 1.308 1.581 -2.745

CN(C)CC(=O)B(O)O, C4H10BNO3

Rotational constants (GHz): 2.596, 1.082, 0.900

19
CN(C)CC(=O)B(O)O C4H10BNO3
C -1.119 -0.274 1.946
N -0.335 -0.320 0.719
C -0.465 -1.630 0.089
C -0.760 0.723 -0.209
C 0.254 0.951 -1.317
O -0.119 1.332 -2.416
B 1.844 0.781 -1.044
O 2.677 1.157 -2.039
O 2.312 0.295 0.120
H -2.190 -0.424 1.754
H -0.777 -1.055 2.622
H -0.983 0.691 2.431
H -1.508 -1.852 -0.170
H -0.098 -2.398 0.767
H 0.131 -1.666 -0.822
H -0.823 1.667 0.341
H -1.746 0.526 -0.650
H 2.160 1.467 -2.789
H 1.546 0.028 0.664

C=C(C)[SiH2]OCC(N)=O, C5H11NO2Si

Rotational constants (GHz): 2.613, 0.635, 0.607

20
C=C(C)[SiH2]OCC(N)=O C5H11NO2Si
C -0.390 -2.472 1.516
C -0.915 -1.518 0.736
C -1.581 -1.850 -0.573
Si -0.815 0.250 1.286
O -0.047 1.174 0.157
C 1.285 0.887 -0.229
C 1.813 1.906 -1.220
N 0.949 2.888 -1.546
O 2.941 1.802 -1.661
H 0.094 -2.236 2.455
H -0.433 -3.520 1.239
H -2.615 -1.502 -0.584
H -1.075 -1.356 -1.404
H -1.577 -2.923 -0.758
H -2.147 0.867 1.408
H -0.082 0.295 2.568
H 1.358 -0.095 -0.701
H 1.958 0.897 0.632
H 0.036 2.905 -1.132
H 1.244 3.599 -2.188